# Conformers of OCC[C@@]1(OCc2scc3nnccc23)CCCCN1, computed (gas phase, atoms numbered as in the SMILES, hydrogens last, ±0.004 eV)

conformer	shape	relative energy (eV)
1	H21-O1-C2-C3 -44°; O1-C2-C3-C4 73°; C2-C3-C4-O5 -55°; C3-C4-O5-C6 179°; C4-O5-C6-C7 144°; C3 on C4 axial; O5 on C4 equatorial; hydrogen bond O1-H···O5 1.95 Å	0.000
2	H21-O1-C2-C3 -178°; O1-C2-C3-C4 68°; C2-C3-C4-O5 55°; C3-C4-O5-C6 -166°; C4-O5-C6-C7 102°; C3 on C4 axial; O5 on C4 equatorial; hydrogen bond N20-H···O1 2.16 Å	0.005
3	H21-O1-C2-C3 176°; O1-C2-C3-C4 64°; C2-C3-C4-O5 49°; C3-C4-O5-C6 -179°; C4-O5-C6-C7 159°; C3 on C4 axial; O5 on C4 equatorial; hydrogen bond N20-H···O1 2.12 Å	0.009
4	H21-O1-C2-C3 -36°; O1-C2-C3-C4 67°; C2-C3-C4-O5 -62°; C3-C4-O5-C6 -169°; C4-O5-C6-C7 109°; C3 on C4 axial; O5 on C4 equatorial; hydrogen bond O1-H···O5 1.93 Å	0.010
5	H21-O1-C2-C3 -35°; O1-C2-C3-C4 66°; C2-C3-C4-O5 -61°; C3-C4-O5-C6 -155°; C4-O5-C6-C7 -72°; C3 on C4 axial; O5 on C4 equatorial; hydrogen bond O1-H···O5 1.90 Å	0.050